Relaxed molecules, calculated positions (nm). Atoms in the order of the SMILES, hydrogens last

**C[C@H](C=O)CCC#N**

Positions:
C1 -0.0844 0.1705 -0.0776
C2 -0.0547 0.0322 -0.0191
C3 -0.1400 0.0136 0.1038
O4 -0.0971 -0.0037 0.2154
C5 0.0934 0.0139 0.0104
C6 0.1317 -0.1300 0.0459
C7 0.1003 -0.2221 -0.0635
N8 0.0732 -0.2912 -0.1521
H9 -0.0347 0.1820 -0.1737
H10 -0.1913 0.1851 -0.0930
H11 -0.0485 0.2488 -0.0107
H12 -0.0880 -0.0429 -0.0916
H13 -0.2490 0.0195 0.0862
H14 0.1511 0.0461 -0.0764
H15 0.1212 0.0778 0.0942
H16 0.2384 -0.1368 0.0666
H17 0.0786 -0.1624 0.1352

Double bond: C3=O4
Triple bond: C7#N8

Angles: C1–C2–C3 108°, C1–C2–C5 112°, C3–C2–C5 112°, C2–C3–O4 125°, C2–C5–C6 114°, C5–C6–C7 111°, C6–C7–N8 178°

C2 [C@H]: H12, C3, C5 anticlockwise seen from C1

**CO[C@](O)(S)Cc1ccc(F)cc1**

Positions:
C1 -0.0275 -0.0647 0.3036
O2 -0.0137 -0.1025 0.1671
C3 -0.1264 -0.0834 0.0876
O4 -0.1812 0.0444 0.1018
S5 -0.2665 -0.1922 0.1358
C6 -0.0820 -0.1113 -0.0563
C7 0.0147 -0.0076 -0.1068
C8 0.1505 -0.0134 -0.0745
C9 0.2388 0.0839 -0.1191
C10 0.1896 0.1880 -0.1960
F11 0.2748 0.2821 -0.2396
C12 0.0561 0.1979 -0.2297
C13 -0.0309 0.0989 -0.1845
H14 -0.0428 0.0426 0.3130
H15 0.0656 -0.0931 0.3516
H16 -0.1109 -0.1172 0.3500
H17 -0.1228 0.1055 0.0552
H18 -0.1939 -0.3044 0.1290
H19 -0.0371 -0.2105 -0.0587
H20 -0.1713 -0.1128 -0.1184
H21 0.1868 -0.0947 -0.0134
H22 0.3441 0.0801 -0.0954
H23 0.0218 0.2803 -0.2905
H24 -0.1357 0.1043 -0.2113

Aromatic bonds: C7:C8, C7:C13, C8:C9, C9:C10, C10:C12, C12:C13

Angles: C1–O2–C3 116°, O2–C3–O4 113°, O2–C3–S5 113°, O2–C3–C6 106°, O4–C3–S5 102°, O4–C3–C6 112°, S5–C3–C6 111°, C3–C6–C7 112°, C6–C7–C8 121°, C6–C7–C13 120°, C8–C7–C13 119°, C7–C8–C9 121°, C8–C9–C10 119°, C9–C10–F11 119°, C9–C10–C12 122°, F11–C10–C12 119°, C10–C12–C13 118°, C7–C13–C12 121°